# Calculated enthalpies of homolysis (gas phase, 298.15 K, ±2 kJ/mol)

## COCC(=O)c1cccc(C2CC2)c1

bond: radicals formed | enthalpy of homolysis (kJ/mol)
C-O: C[O] (methoxy radical) + [CH2]C(=O)c1cccc(C2CC2)c1 | 323
C-C: [CH2]OC + O=[C]c1cccc(C2CC2)c1 | 327
C-O: [CH3] (methyl radical) + [O]CC(=O)c1cccc(C2CC2)c1 | 347
C-H: CO[CH]C(=O)c1cccc(C2CC2)c1 + [H] (hydrogen atom) | 350
C-H: [CH2]OCC(=O)c1cccc(C2CC2)c1 + [H] (hydrogen atom) | 406
C-C: COC[C]=O + [c]1cccc(C2CC2)c1 | 406
C-H: COCC(=O)c1cccc([C]2CC2)c1 + [H] (hydrogen atom) | 409
C-H: COCC(=O)c1cccc(C2[CH]C2)c1 + [H] (hydrogen atom) | 456
C-H: COCC(=O)c1[c]c(C2CC2)ccc1 + [H] (hydrogen atom) | 464
C-H: COCC(=O)c1[c]ccc(C2CC2)c1 + [H] (hydrogen atom) | 468
C-H: COCC(=O)c1cc[c]c(C2CC2)c1 + [H] (hydrogen atom) | 469
C-H: COCC(=O)c1c[c]cc(C2CC2)c1 + [H] (hydrogen atom) | 470
C-C: COCC(=O)c1c[c]ccc1 + [CH]1CC1 | 472

## COCC(=O)c1cccc(C=O)c1

C-O: C[O] (methoxy radical) + [CH2]C(=O)c1cccc(C=O)c1 | 323
C-C: [CH2]OC + O=[C]c1cccc(C=O)c1 | 331
C-O: [CH3] (methyl radical) + [O]CC(=O)c1cccc(C=O)c1 | 351
C-H: CO[CH]C(=O)c1cccc(C=O)c1 + [H] (hydrogen atom) | 353
C-H: COCC(=O)c1cccc([C]=O)c1 + [H] (hydrogen atom) | 382
C-C: COC[C]=O + O=Cc1c[c]ccc1 | 406
C-H: [CH2]OCC(=O)c1cccc(C=O)c1 + [H] (hydrogen atom) | 406
C-C: COCC(=O)c1c[c]ccc1 + [CH]=O (formyl radical) | 413
C-H: COCC(=O)c1[c]ccc(C=O)c1 + [H] (hydrogen atom) | 469
C-H: COCC(=O)c1[c]c(C=O)ccc1 + [H] (hydrogen atom) | 472
C-H: COCC(=O)c1c[c]cc(C=O)c1 + [H] (hydrogen atom) | 473
C-H: COCC(=O)c1cc[c]c(C=O)c1 + [H] (hydrogen atom) | 476

## COCC(=O)c1cccc(CN)c1

C-N: [CH2]c1cccc(C(=O)COC)c1 + [NH2] (amino radical) | 307
C-O: C[O] (methoxy radical) + [CH2]C(=O)c1cccc(CN)c1 | 324
C-C: [CH2]OC + NCc1cccc([C]=O)c1 | 327
C-H: COCC(=O)c1cccc([CH]N)c1 + [H] (hydrogen atom) | 338
C-O: [CH3] (methyl radical) + NCc1cccc(C(=O)C[O])c1 | 348
C-H: CO[CH]C(=O)c1cccc(CN)c1 + [H] (hydrogen atom) | 351
C-C: COCC(=O)c1c[c]ccc1 + [CH2]N | 399
C-H: [CH2]OCC(=O)c1cccc(CN)c1 + [H] (hydrogen atom) | 405
C-C: COC[C]=O + NCc1c[c]ccc1 | 406
N-H: COCC(=O)c1cccc(C[NH])c1 + [H] (hydrogen atom) | 418
C-H: COCC(=O)c1[c]ccc(CN)c1 + [H] (hydrogen atom) | 467
C-H: COCC(=O)c1[c]c(CN)ccc1 + [H] (hydrogen atom) | 468
C-H: COCC(=O)c1c[c]cc(CN)c1 + [H] (hydrogen atom) | 471
C-H: COCC(=O)c1cc[c]c(CN)c1 + [H] (hydrogen atom) | 471

## COCC(=O)c1cccc(CO)c1

C-O: C[O] (methoxy radical) + [CH2]C(=O)c1cccc(CO)c1 | 324
C-C: [CH2]OC + O=[C]c1cccc(CO)c1 | 328
C-O: [CH2]c1cccc(C(=O)COC)c1 + [OH] (hydroxyl radical) | 341
C-H: COCC(=O)c1cccc([CH]O)c1 + [H] (hydrogen atom) | 348
C-O: [CH3] (methyl radical) + [O]CC(=O)c1cccc(CO)c1 | 350
C-H: CO[CH]C(=O)c1cccc(CO)c1 + [H] (hydrogen atom) | 352
C-H: [CH2]OCC(=O)c1cccc(CO)c1 + [H] (hydrogen atom) | 405
C-C: COC[C]=O + OCc1c[c]ccc1 | 406
C-C: COCC(=O)c1c[c]ccc1 + [CH2]O | 415
O-H: COCC(=O)c1cccc(C[O])c1 + [H] (hydrogen atom) | 440
C-H: COCC(=O)c1[c]ccc(CO)c1 + [H] (hydrogen atom) | 469
C-H: COCC(=O)c1[c]c(CO)ccc1 + [H] (hydrogen atom) | 471
C-H: COCC(=O)c1c[c]cc(CO)c1 + [H] (hydrogen atom) | 472
C-H: COCC(=O)c1cc[c]c(CO)c1 + [H] (hydrogen atom) | 475